Dissociation curves (computed, gas phase, molecules kept rigid in the shapes that they have in contact, zero with the same shapes far apart, from a machine-learned potential, ±0.4 kJ/mol):

SCC1CC1 and benzene, c1ccccc1, S···C:

distance (Å): energy (kJ/mol)
3.18: -11.1
3.38: -18.2
3.58: -19.8
3.78: -18.8
3.98: -16.7
4.28: -13.1
4.58: -10.0
5.08: -6.1
5.58: -3.8
6.58: -1.6
7.58: -0.8
9.58: -0.2

CCCC(=O)O and furan, c1ccoc1, H···O:

1.48: -4.8
1.68: -24.7
1.88: -28.9
2.08: -26.8
2.28: -22.7
2.58: -16.6
2.88: -11.8
3.38: -6.7
3.88: -3.9
4.88: -1.5
5.88: -0.7
7.88: -0.2

fluorobenzene, Fc1ccccc1 and nitromethane, C[N+](=O)[O-], C···N:

2.74: -8.8
2.94: -18.1
3.14: -20.2
3.34: -19.1
3.54: -16.7
3.84: -13.0
4.14: -9.8
4.64: -6.1
5.14: -4.0
6.14: -1.9
7.14: -1.1
9.14: -0.4

ethylene oxide, C1CO1 and aniline, Nc1ccccc1, O···N:

2.59: -9.9
2.79: -22.2
2.99: -25.0
3.19: -23.5
3.39: -20.6
3.69: -15.8
3.99: -11.8
4.49: -7.1
4.99: -4.4
5.99: -1.9
6.99: -0.9
8.99: -0.3

[C-]#[N+]CC(=O)O and pyrrole, c1cc[nH]c1, C···C:

2.90: -17.4
3.10: -30.9
3.30: -34.0
3.50: -32.2
3.70: -28.6
4.00: -22.7
4.30: -17.7
4.80: -11.6
5.30: -7.7
6.30: -3.9
7.30: -2.2
9.30: -0.9

ClC1CCC1 and acetone, CC(C)=O, Cl···C:

3.09: -11.8
3.29: -19.5
3.49: -21.3
3.69: -20.3
3.89: -18.1
4.19: -14.5
4.49: -11.3
4.99: -7.4
5.49: -5.0
6.49: -2.5
7.49: -1.5
9.49: -0.6